**Isomers of C11H12O2S (calculated, gas phase, 298.15 K, ±0.01 eV)**

isomer,relative enthalpy (eV)
O=C1O[C@@H](S)C[C@@H]1Cc1ccccc1,0.000
O=C1O[C@@H](S)C[C@H]1Cc1ccccc1,0.021